**Reaction enthalpies from bond strengths, calculated (isolated molecules, 298.15 K, bond dissociation enthalpies in kcal/mol, ±0.6 kcal/mol)**

Nc1nc2ccc(C3CC3)cc2[nH]1 + Br (hydrogen bromide) -> Nc1nc2ccc(Br)cc2[nH]1 + C1CC1 (cyclopropane)
Broken: C-C in Nc1nc2ccc(C3CC3)cc2[nH]1 112.4, Br-H in Br (hydrogen bromide) 87.2
Formed: C-Br in Nc1nc2ccc(Br)cc2[nH]1 82.6, C-H in C1CC1 (cyclopropane) 108.7
ΔH = 199.6 - 191.3 = 8.3 kcal/mol